# Vibrations, calculated (gas phase, harmonic)

## O=[N+]([O-])[C@H](c1nccs1)[C@H]1CCCSCC1, C10H14N2O2S2

Frequencies (harmonic, cm-1): 23, 42, 52, 61, 84, 135, 162, 176, 207, 230, 285, 297, 310, 342, 355, 376, 427, 493, 528, 557, 629, 647, 660, 685, 707, 745, 751, 772, 778, 814, 840, 859, 895, 906, 908, 940, 954, 984, 1036, 1059, 1077, 1093, 1105, 1140, 1162, 1176, 1214, 1231, 1238, 1251, 1273, 1298, 1302, 1324, 1337, 1353, 1356, 1372, 1391, 1394, 1400, 1420, 1464, 1465, 1471, 1487, 1488, 1505, 1536, 1615, 3020, 3023, 3027, 3035, 3054, 3057, 3071, 3076, 3082, 3100, 3112, 3131, 3233, 3262
Zero-point energy: 627.6 kJ/mol
Entropy at 298.15 K (vibrations below 60 cm^-1 counted as 60): 520.3 J/(mol K)
Rotational constants (GHz): 0.666, 0.312, 0.251

## Cc1ccc(CSCCF)cc1, C10H13FS

Frequencies (harmonic, cm-1): 32, 38, 52, 66, 106, 124, 169, 249, 297, 298, 350, 380, 414, 462, 470, 537, 650, 673, 705, 745, 764, 820, 835, 847, 856, 908, 966, 977, 986, 1009, 1040, 1042, 1065, 1102, 1128, 1174, 1203, 1230, 1232, 1244, 1266, 1282, 1327, 1332, 1349, 1418, 1425, 1443, 1448, 1477, 1497, 1502, 1511, 1555, 1624, 1664, 3037, 3049, 3056, 3068, 3104, 3106, 3119, 3126, 3137, 3167, 3170, 3184, 3188
Zero-point energy: 543.5 kJ/mol
Entropy at 298.15 K (vibrations below 60 cm^-1 counted as 60): 472.1 J/(mol K)
Rotational constants (GHz): 1.516, 0.452, 0.395

## N#CC(=O)C(=O)c1ccco1, C7H3NO3

Frequencies (harmonic, cm-1): 24, 74, 118, 160, 194, 242, 271, 379, 424, 468, 569, 603, 653, 696, 785, 806, 853, 873, 901, 919, 956, 1045, 1112, 1168, 1213, 1263, 1350, 1437, 1503, 1599, 1722, 1761, 2270, 3269, 3289, 3295
Zero-point energy: 228.9 kJ/mol
Entropy at 298.15 K (vibrations below 60 cm^-1 counted as 60): 403.2 J/(mol K)
Rotational constants (GHz): 3.218, 0.685, 0.565

## CO/N=C(/C)[C@]12CCCC[C@@]1(S)CSC2, C11H19NOS2

Frequencies (harmonic, cm-1): 50, 92, 114, 141, 152, 162, 177, 184, 222, 240, 249, 284, 292, 323, 336, 342, 359, 371, 407, 424, 447, 502, 516, 563, 600, 630, 642, 736, 766, 781, 814, 845, 856, 891, 902, 918, 937, 974, 981, 986, 1029, 1037, 1046, 1071, 1090, 1103, 1116, 1143, 1165, 1180, 1185, 1198, 1212, 1227, 1255, 1261, 1279, 1295, 1305, 1326, 1364, 1375, 1381, 1393, 1409, 1468, 1481, 1484, 1489, 1493, 1494, 1501, 1508, 1513, 1518, 1521, 1647, 2660, 3035, 3037, 3038, 3042, 3053, 3056, 3076, 3077, 3078, 3086, 3109, 3113, 3116, 3130, 3132, 3150, 3159, 3178
Zero-point energy: 760.2 kJ/mol
Entropy at 298.15 K (vibrations below 60 cm^-1 counted as 60): 510.7 J/(mol K)
Rotational constants (GHz): 0.631, 0.428, 0.383

## CO/N=C(\C)[C@]12CCCC[C@]1(S)CSC2, C11H19NOS2

Frequencies (harmonic, cm-1): 44, 77, 109, 111, 137, 172, 182, 185, 188, 250, 284, 300, 316, 340, 352, 362, 383, 388, 400, 417, 472, 476, 509, 564, 581, 632, 640, 731, 743, 747, 809, 850, 862, 876, 901, 924, 927, 964, 970, 990, 1029, 1043, 1076, 1089, 1101, 1106, 1130, 1136, 1142, 1159, 1180, 1185, 1202, 1224, 1238, 1261, 1274, 1290, 1303, 1340, 1365, 1373, 1380, 1392, 1406, 1468, 1479, 1483, 1491, 1491, 1491, 1494, 1496, 1500, 1509, 1517, 1678, 2667, 3027, 3032, 3034, 3051, 3056, 3058, 3075, 3079, 3083, 3085, 3101, 3109, 3117, 3125, 3136, 3148, 3151, 3159
Zero-point energy: 759.5 kJ/mol
Entropy at 298.15 K (vibrations below 60 cm^-1 counted as 60): 512.5 J/(mol K)
Rotational constants (GHz): 0.654, 0.441, 0.369